Bond strengths, calculated (gas phase, 298.15 K, some bonds left out, machine-learned potential, ±2 kJ/mol)

CC(C)(C)c1ccc(F)nn1

bond: radicals formed; bond dissociation enthalpy (kJ/mol)
C-F: CC(C)(C)c1cc[c]nn1 + fluorine atom, [F]; 525
C-H: CC(C)(C)c1c[c]c(F)nn1 + hydrogen atom, [H]; 471
C-H: CC(C)(C)c1[c]cc(F)nn1 + hydrogen atom, [H]; 463
C-H: [CH2]C(C)(C)c1ccc(F)nn1 + hydrogen atom, [H]; 427
C-C: tert-butyl radical, C[C](C)C + Fc1cc[c]nn1; 413
C-C: methyl radical, [CH3] + C[C](C)c1ccc(F)nn1; 321

CC(C)(C)c1ccc(N)nn1

C-H: CC(C)(C)c1c[c]c(N)nn1 + hydrogen atom, [H]; 461
C-H: CC(C)(C)c1[c]cc(N)nn1 + hydrogen atom, [H]; 460
C-N: CC(C)(C)c1cc[c]nn1 + amino radical, [NH2]; 442
C-H: [CH2]C(C)(C)c1ccc(N)nn1 + hydrogen atom, [H]; 431
C-C: tert-butyl radical, C[C](C)C + Nc1cc[c]nn1; 408
N-H: CC(C)(C)c1ccc([NH])nn1 + hydrogen atom, [H]; 397
C-C: methyl radical, [CH3] + C[C](C)c1ccc(N)nn1; 318

CC(C)(C)c1ccc(S)nn1

C-H: CC(C)(C)c1c[c]c(S)nn1 + hydrogen atom, [H]; 464
C-H: CC(C)(C)c1[c]cc(S)nn1 + hydrogen atom, [H]; 461
C-H: [CH2]C(C)(C)c1ccc(S)nn1 + hydrogen atom, [H]; 428
C-C: tert-butyl radical, C[C](C)C + Sc1cc[c]nn1; 410
S-H: CC(C)(C)c1ccc([S])nn1 + hydrogen atom, [H]; 361
C-S: CC(C)(C)c1cc[c]nn1 + sulfanyl radical, [SH]; 361

CC(C)(C)c1cccnn1

C-H: CC(C)(C)c1c[c]cnn1 + hydrogen atom, [H]; 464
C-H: CC(C)(C)c1[c]ccnn1 + hydrogen atom, [H]; 460
C-H: CC(C)(C)c1cc[c]nn1 + hydrogen atom, [H]; 456
C-H: [CH2]C(C)(C)c1cccnn1 + hydrogen atom, [H]; 428
C-C: tert-butyl radical, C[C](C)C + [c]1cccnn1; 408
C-C: methyl radical, [CH3] + C[C](C)c1cccnn1; 320

CC(C)c1ccc(Br)nn1

C-H: CC(C)c1c[c]c(Br)nn1 + hydrogen atom, [H]; 469
C-H: CC(C)c1[c]cc(Br)nn1 + hydrogen atom, [H]; 463
C-H: [CH2]C(C)c1ccc(Br)nn1 + hydrogen atom, [H]; 425
C-C: isopropyl radical, C[CH]C + Brc1cc[c]nn1; 420
C-H: C[C](C)c1ccc(Br)nn1 + hydrogen atom, [H]; 362
C-Br: CC(C)c1cc[c]nn1 + bromine atom, [Br]; 325
C-C: methyl radical, [CH3] + C[CH]c1ccc(Br)nn1; 324

CC(C)c1ccc(C(=O)O)nn1

C-H: CC(C)c1c[c]c(C(=O)O)nn1 + hydrogen atom, [H]; 478
O-H: CC(C)c1ccc(C([O])=O)nn1 + hydrogen atom, [H]; 476
C-O: CC(C)c1ccc([C]=O)nn1 + hydroxyl radical, [OH]; 474
C-H: CC(C)c1[c]cc(C(=O)O)nn1 + hydrogen atom, [H]; 467
C-C: CC(C)c1cc[c]nn1 + O=[C]O; 434
C-H: [CH2]C(C)c1ccc(C(=O)O)nn1 + hydrogen atom, [H]; 426
C-C: isopropyl radical, C[CH]C + O=C(O)c1cc[c]nn1; 424
C-H: C[C](C)c1ccc(C(=O)O)nn1 + hydrogen atom, [H]; 374
C-C: methyl radical, [CH3] + C[CH]c1ccc(C(=O)O)nn1; 323

CC(C)c1ccc(C(C)(C)C)nn1

C-H: CC(C)c1[c]cc(C(C)(C)C)nn1 + hydrogen atom, [H]; 460
C-H: CC(C)c1c[c]c(C(C)(C)C)nn1 + hydrogen atom, [H]; 459
C-H: [CH2]C(C)(C)c1ccc(C(C)C)nn1 + hydrogen atom, [H]; 428
C-H: [CH2]C(C)c1ccc(C(C)(C)C)nn1 + hydrogen atom, [H]; 426
C-C: isopropyl radical, C[CH]C + CC(C)(C)c1cc[c]nn1; 417
C-C: CC(C)c1cc[c]nn1 + tert-butyl radical, C[C](C)C; 408
C-H: C[C](C)c1ccc(C(C)(C)C)nn1 + hydrogen atom, [H]; 365
C-C: methyl radical, [CH3] + C[CH]c1ccc(C(C)(C)C)nn1; 325
C-C: C[C](C)c1ccc(C(C)C)nn1 + methyl radical, [CH3]; 320

CC(C)c1ccc(C(C)C)nn1

C-H: CC(C)c1[c]cc(C(C)C)nn1 + hydrogen atom, [H]; 461
C-H: [CH2]C(C)c1ccc(C(C)C)nn1 + hydrogen atom, [H]; 426
C-C: isopropyl radical, C[CH]C + CC(C)c1cc[c]nn1; 416
C-H: C[C](C)c1ccc(C(C)C)nn1 + hydrogen atom, [H]; 363
C-C: methyl radical, [CH3] + C[CH]c1ccc(C(C)C)nn1; 325